# Conformers, computed (isolated molecules, atoms numbered as in the SMILES, hydrogens last, from a machine-learned potential, ±0.1 kcal/mol)

## CO[C@]1([Si](C)(C)C)OC[C@@H]2CCCC[C@@H]21

conformer	shape	relative energy (kcal/mol)
1	C1-O2-C3-Si4 61°; O2-C3-Si4-C5 41°	0.00
2	C1-O2-C3-Si4 57°; O2-C3-Si4-C5 -78°; C9 on C10 axial; C3 on C15 equatorial	0.37
3	C1-O2-C3-Si4 -36°; O2-C3-Si4-C5 72°; C9 on C10 equatorial; C3 on C15 axial	3.18

## C[C@](S)(OC1([N+](=O)[O-])CCCCC1)[Si](C)(C)C

conformer	shape	relative energy (kcal/mol)
1	C1-C2-S3-H21 169°; C1-C2-O4-C5 41°; C2-O4-C5-N6 -72°; O4-C5-N6-O7 -52°; C1-C2-Si14-C15 -59°; O4 on C5 equatorial; N6 on C5 axial	0.00
2	C1-C2-S3-H21 -35°; C1-C2-O4-C5 39°; C2-O4-C5-N6 -70°; O4-C5-N6-O7 -43°; C1-C2-Si14-C15 64°; O4 on C5 axial; N6 on C5 equatorial	0.05
3	C1-C2-S3-H21 -35°; C1-C2-O4-C5 45°; C2-O4-C5-N6 -75°; O4-C5-N6-O7 127°; C1-C2-Si14-C15 -61°; O4 on C5 equatorial; N6 on C5 axial	0.50
4	C1-C2-S3-H21 61°; C1-C2-O4-C5 38°; C2-O4-C5-N6 -68°; O4-C5-N6-O7 140°; C1-C2-Si14-C15 -65°; O4 on C5 axial; N6 on C5 equatorial	1.25
5	C1-C2-S3-H21 -38°; C1-C2-O4-C5 48°; C2-O4-C5-N6 52°; O4-C5-N6-O7 86°; C1-C2-Si14-C15 63°; O4 on C5 axial; N6 on C5 equatorial	2.23